Enthalpies of isomers of C10H9BrO2, calculated (gas phase, 298.15 K, ±2 kJ/mol):

isomer	ΔH relative to the lowest isomer listed (kJ/mol)
O=C(O)C/C=C/c1cccc(Br)c1	0.0
CC(=O)O/C=C\c1cccc(Br)c1	30.0
O=C(/C=C/Oc1ccccc1)CBr	108.7